Computed proton affinities of CN(C)C1CCCC(C(=O)O)O1 (isolated molecules, 298.15 K, ±0.02 eV)

ion formed	atom	proton affinity (eV)
C[NH+](C)C1CCCC(C(=O)O)O1	N	9.981